Computed forces (±0.009 eV/Å), one bond to hydrogen stretched or pressed. Atoms in the order of the SMILES, hydrogens last

molecule,bond,relaxed length (Å),length (Å),"force on H, away from its neighbour (eV/Å)",energy above the relaxed shape (eV)
Nc1ccc(COC(=S)CC2CC2)cc1,C4–H19,1.08,1.40,-4.72,1.04